**Proton affinities (calculated, gas phase, 298.15 K, ±2 kJ/mol)**

**C=CC(O)C(=O)OCF**

ion formed: atom | proton affinity (kJ/mol)
C=CC(O)C(=[OH+])OCF: O | 815
C=CC([OH2+])C(=O)OCF: O | 788
C=CC(O)C(=O)[OH+]CF: O | 741

**C=CC(O)C(=O)OCN**

C=CC(O)C(=O)OC[NH3+]: N | 863